**Heats of reaction (computed, isolated molecules, 298.15 K, ±0.02 eV)**

{"reaction": "COCC(C)CCl + C = CCCCl + CCOC", "type": "exchange of groups with methane", "delta_h_ev": 0.204}
{"reaction": "COCC(C)CCl + ClCl = COC(Cl)C(C)CCl + Cl", "type": "chlorination of a saturated carbon", "delta_h_ev": -1.485}